**Isomers of C10H8F3NO (computed, isolated molecules, 298.15 K, machine-learned potential, ±1 kJ/mol)**

isomer	ΔH relative to the lowest isomer listed (kJ/mol)
O=C1N[C@@H](C(F)F)[C@@H]1c1ccc(F)cc1	0
O=C1N[C@@H](C(F)F)[C@H]1c1ccc(F)cc1	2